**Bonds broken and formed (computed, gas phase, 298.15 K, bond dissociation enthalpies in kcal/mol, ±0.6 kcal/mol)**

C=CC(OC(C)=O)c1ccc(F)cc1 + ClCl → Fc1ccc(Cl)cc1 + C=CC(Cl)OC(C)=O
Broken: C-C in C=CC(OC(C)=O)c1ccc(F)cc1 87.6, Cl-Cl in ClCl 57.8
Formed: C-Cl in Fc1ccc(Cl)cc1 97.0, C-Cl in C=CC(Cl)OC(C)=O 67.9
ΔH = 145.4 - 164.9 = -19.5 kcal/mol

C=CC(OC(C)=O)c1ccc([N+](=O)[O-])cc1 + OO → O=[N+]([O-])c1ccc(O)cc1 + C=CC(O)OC(C)=O
Broken: C-C in C=CC(OC(C)=O)c1ccc([N+](=O)[O-])cc1 87.2, O-O in OO 50.1
Formed: C-O in O=[N+]([O-])c1ccc(O)cc1 112.9, C-O in C=CC(O)OC(C)=O 86.5
ΔH = 137.3 - 199.4 = -62.1 kcal/mol

C=CC(OC)OC(C)=O + C → C=CC(OCC)OC(C)=O + [H][H]
Broken: C-H in C=CC(OC)OC(C)=O 97.7, C-H in C 104.7
Formed: C-C in C=CC(OCC)OC(C)=O 88.9, H-H in [H][H] 104.1
ΔH = 202.4 - 193.0 = 9.4 kcal/mol